# Bond lengths and angles, computed (isolated molecules, atoms numbered as in the SMILES, hydrogens last)

## C#CC[C@@H](C(=O)O)[C@@H]1CO1

bond: length (Å)
C1#C2: 1.205
C2-C3: 1.461
C3-C4: 1.539
C4-C5: 1.510
C5=O6: 1.202
C5-O7: 1.348
C4-C8: 1.502
C8-C9: 1.456
C9-O10: 1.434
O10-C8: 1.429
C1-H11: 1.062
C3-H12: 1.090
C3-H13: 1.089
C4-H14: 1.093
O7-H15: 0.965
C8-H16: 1.083
C9-H17: 1.081
C9-H18: 1.083

angle: value (degrees)
C1-C2-C3: 177.4
C2-C3-C4: 112.0
C3-C4-C5: 111.5
C3-C4-C8: 111.2
C5-C4-C8: 110.4
C4-C5-O6: 125.5
C4-C5-O7: 111.6
O6-C5-O7: 123.0
C4-C8-C9: 121.2
C4-C8-O10: 114.0
C9-C8-O10: 59.6
C8-C9-O10: 59.3
C9-O10-C8: 61.1

## ON1C=CC=CC1

bond: length (Å)
O1-N2: 1.425
N2-C3: 1.399
C3=C4: 1.344
C4-C5: 1.455
C5=C6: 1.340
C6-C7: 1.506
C7-N2: 1.457
O1-H8: 0.960
C3-H9: 1.078
C4-H10: 1.078
C5-H11: 1.080
C6-H12: 1.080
C7-H13: 1.087
C7-H14: 1.102

angle: value (degrees)
O1-N2-C3: 109.9
O1-N2-C7: 108.6
C3-N2-C7: 114.2
N2-C3-C4: 120.4
C3-C4-C5: 118.4
C4-C5-C6: 119.4
C5-C6-C7: 119.5
C6-C7-N2: 108.6